Reaction thermochemistry, computed (isolated molecules, 298.15 K, from a machine-learned potential, ±4 kJ/mol):

| reaction | heat of reaction (kJ/mol) | Gibbs energy of reaction (kJ/mol) |
| --- | --- | --- |
| CC(=Cc1ccc2nc(S)nnc2n1)CN + water, O = CC(O)(CN)Cc1ccc2nc(S)nnc2n1 | -60 | -8 |
| CC(=Cc1ccc2nc(S)nnc2n1)CN + 1,3-butadiene, C=CC=C = CC1(CN)CC=CCC1c1ccc2nc(S)nnc2n1 | -153 | -85 |
| CC(=Cc1ccc2nc(S)nnc2n1)CN + nitric acid, O[N+](=O)[O-] = CC(=Cc1cc([N+](=O)[O-])c2nc(S)nnc2n1)CN + water, O | -85 | -82 |
| CC(=Cc1ccc2nc(S)nnc2n1)CN + chlorine, ClCl = CC(=Cc1nc2nnc(S)nc2cc1Cl)CN + hydrogen chloride, Cl | -115 | -112 |
| CC(=Cc1ccc2nc(S)nnc2n1)CN + chlorine, ClCl = CC(=Cc1ccc2nc(S)nnc2n1)C(N)Cl + hydrogen chloride, Cl | -138 | -133 |
| CC(=Cc1ccc2nc(S)nnc2n1)CN + hydrogen bromide, Br = CC(Br)(CN)Cc1ccc2nc(S)nnc2n1 | -78 | -28 |
| CC(=Cc1ccc2nc(S)nnc2n1)CN + chlorine, ClCl = CC(=Cc1cc(Cl)c2nc(S)nnc2n1)CN + hydrogen chloride, Cl | -111 | -110 |
| CC(=Cc1ccc2nc(S)nnc2n1)CN + methane, C = C=C(C)CN + Cc1ccc2nc(S)nnc2n1 | 27 | 13 |
| CC(=Cc1cocc1[N+](=O)[O-])c1ccc(NO)nn1 + hydrogen bromide, Br = CC(c1ccc(NO)nn1)C(Br)c1cocc1[N+](=O)[O-] | -53 | -3 |
| CC(=Cc1cocc1[N+](=O)[O-])c1ccc(NO)nn1 + water, O = CC(c1ccc(NO)nn1)C(O)c1cocc1[N+](=O)[O-] | -42 | 10 |
| CC(=Cc1cocc1[N+](=O)[O-])c1ccc(NO)nn1 + chlorine, ClCl = CC(=Cc1cocc1[N+](=O)[O-])c1nnc(NO)cc1Cl + hydrogen chloride, Cl | -114 | -110 |
| CC(=Cc1cocc1[N+](=O)[O-])c1ccc(NO)nn1 + hydrogen chloride, Cl = CC(Cl)(Cc1cocc1[N+](=O)[O-])c1ccc(NO)nn1 | -52 | -2 |
| CC(=Cc1cocc1[N+](=O)[O-])c1ccc(NO)nn1 + bromine, BrBr = CC(Br)(c1ccc(NO)nn1)C(Br)c1cocc1[N+](=O)[O-] | -91 | -38 |
| CC(=Cc1cocc1[N+](=O)[O-])c1ccc(NO)nn1 + water, O = CC(O)(Cc1cocc1[N+](=O)[O-])c1ccc(NO)nn1 | -57 | -4 |
| CC(=Cc1cocc1[N+](=O)[O-])c1ccc(NO)nn1 + chlorine, ClCl = O=[N+]([O-])c1cocc1C=C(CCl)c1ccc(NO)nn1 + hydrogen chloride, Cl | -117 | -112 |
| CC(=Cc1cocc1[N+](=O)[O-])c1ccc(NO)nn1 + hydrogen chloride, Cl = CC(c1ccc(NO)nn1)C(Cl)c1cocc1[N+](=O)[O-] | -45 | 4 |
| CC(=NO)C(N)(C[Si](C)(C)C)NC(=O)c1ncc(O)cc1[N+](=O)[O-] + methane, C = CC(C)=NO + C[Si](C)(C)CC(N)NC(=O)c1ncc(O)cc1[N+](=O)[O-] | 6 | -10 |
| CC(=NO)C(N)(C[Si](C)(C)C)NC(=O)c1ncc(O)cc1[N+](=O)[O-] + methane, C = CC(=NO)C(C)(N)NC(=O)c1ncc(O)cc1[N+](=O)[O-] + C[Si](C)(C)C | 3 | -7 |
| CC(=NO)C(N)(C[Si](C)(C)C)NC(=O)c1ncc(O)cc1[N+](=O)[O-] + chlorine, ClCl = CC(=NO)C(N)(C[Si](C)(C)C)NC(=O)c1nc(Cl)c(O)cc1[N+](=O)[O-] + hydrogen chloride, Cl | -133 | -129 |
| CC(=NO)C(N)(C[Si](C)(C)C)NC(=O)c1ncc(O)cc1[N+](=O)[O-] + chlorine, ClCl = CC(=NO)C(N)(NC(=O)c1ncc(O)cc1[N+](=O)[O-])C(Cl)[Si](C)(C)C + hydrogen chloride, Cl | -118 | -114 |
| CC(=NO)C(N)(C[Si](C)(C)C)NC(=O)c1ncc(O)cc1[N+](=O)[O-] + chlorine, ClCl = CC(=NO)C(N)(C[Si](C)(C)C)NC(=O)c1ncc(O)c(Cl)c1[N+](=O)[O-] + hydrogen chloride, Cl | -111 | -107 |
| CC(=NO)C(N)(C[Si](C)(C)C)NC(=O)c1ncc(O)cc1[N+](=O)[O-] + water, O = CC(=NO)C(N)(N)C[Si](C)(C)C + O=C(O)c1ncc(O)cc1[N+](=O)[O-] | 35 | 25 |
| CC(=NO)C(N)(C[Si](C)(C)C)NC(=O)c1ncc(O)cc1[N+](=O)[O-] + nitric acid, O[N+](=O)[O-] = CC(=NO)C(N)(C[Si](C)(C)C)NC(=O)c1nc([N+](=O)[O-])c(O)cc1[N+](=O)[O-] + water, O | -123 | -112 |
| CC(=NO)C(N)(C[Si](C)(C)C)NC(=O)c1ncc(O)cc1[N+](=O)[O-] + 3 hydrogen, [H][H] = CC(=NO)C(N)(C[Si](C)(C)C)NC(=O)c1ncc(O)cc1N + 2 water, O | -534 | -517 |
| CC(=Nc1ccsc1)C1CCNCCC1C(F)F + nitric acid, O[N+](=O)[O-] = CC(=Nc1ccsc1[N+](=O)[O-])C1CCNCCC1C(F)F + water, O | -116 | -106 |
| CC(=Nc1ccsc1)C1CCNCCC1C(F)F + chlorine, ClCl = CC(=Nc1cscc1Cl)C1CCNCCC1C(F)F + hydrogen chloride, Cl | -118 | -114 |
| CC(=Nc1ccsc1)C1CCNCCC1C(F)F + hydrogen, [H][H] = CC(Nc1ccsc1)C1CCNCCC1C(F)F | -76 | -37 |
| CC(=Nc1ccsc1)C1CCNCCC1C(F)F + chlorine, ClCl = CC(=Nc1ccsc1)C1CCNCCC1(Cl)C(F)F + hydrogen chloride, Cl | -112 | -106 |
| CC(=Nc1ccsc1)C1CCNCCC1C(F)F + chlorine, ClCl = CC(=Nc1ccsc1Cl)C1CCNCCC1C(F)F + hydrogen chloride, Cl | -114 | -108 |
| CC(=Nc1ccsc1)C1CCNCCC1C(F)F + chlorine, ClCl = FC(F)C1CCNCCC1C(CCl)=Nc1ccsc1 + hydrogen chloride, Cl | -106 | -102 |
| CC(=Nc1ccsc1)C1CCNCCC1C(F)F + methane, C = ethane, CC + FC(F)C1CCNCCC1C=Nc1ccsc1 | 29 | 28 |
| CC(=Nc1ccsc1)C1CCNCCC1C(F)F + nitric acid, O[N+](=O)[O-] = CC(=Nc1csc([N+](=O)[O-])c1)C1CCNCCC1C(F)F + water, O | -109 | -99 |
| CC(=O)C#Cc1nnoc1C(=O)OCOC(C)=O + hydrogen, [H][H] = CC(=O)OCOC(=O)c1onnc1C#CC(C)O | -74 | -35 |
| CC(=O)C#Cc1nnoc1C(=O)OCOC(C)=O + hydroxylamine, NO = CC(=O)OCOC(=O)c1onnc1C#CC(C)=NO + water, O | -60 | -51 |
| CC(=O)C#Cc1nnoc1C(=O)OCOC(C)=O + water, O = CC(=O)C#Cc1nnoc1C(=O)O + CC(=O)OCO | 3 | -7 |
| CC(=O)C#Cc1nnoc1C(=O)OCOC(C)=O + hydrogen cyanide, C#N = CC(=O)OCOC(=O)c1onnc1C#CC(C)(O)C#N | -50 | 3 |
| CC(=O)C#Cc1nnoc1C(=O)OCOC(C)=O + methanol, CO = COC(C)(O)C#Cc1nnoc1C(=O)OCOC(C)=O | -34 | 23 |
| CC(=O)C#Cc1nnoc1C(=O)OCOC(C)=O + chlorine, ClCl = CC(=O)C#Cc1nnoc1C(=O)OCOC(=O)CCl + hydrogen chloride, Cl | -90 | -84 |
| CC(=O)C#Cc1nnoc1C(=O)OCOC(C)=O + methane, C = C#Cc1nnoc1C(=O)OCOC(C)=O + acetone, CC(C)=O | 19 | 8 |
| CC(=O)C#Cn1cncc1CC(C)C + hydroxylamine, NO = CC(C#Cn1cncc1CC(C)C)=NO + water, O | -56 | -47 |
| CC(=O)C#Cn1cncc1CC(C)C + hydrogen, [H][H] = CC(=O)C=Cn1cncc1CC(C)C | -211 | -171 |
| CC(=O)C#Cn1cncc1CC(C)C + methylamine, CN = CN=C(C)C#Cn1cncc1CC(C)C + water, O | -19 | -13 |
| CC(=O)C#Cn1cncc1CC(C)C + methane, C = ethane, CC + CCCc1cncn1C#CC(C)=O | 20 | 15 |
| CC(=O)C#Cn1cncc1CC(C)C + methanol, CO = COC(C)(O)C#Cn1cncc1CC(C)C | -24 | 34 |
| CC(=O)C#Cn1cncc1CC(C)C + methane, C = CC(=O)C#Cn1cncc1C + isobutane, CC(C)C | 14 | 5 |
| CC(=O)C#Cn1cncc1CC(C)C + nitric acid, O[N+](=O)[O-] = CC(=O)C#Cn1c(CC(C)C)cnc1[N+](=O)[O-] + water, O | -90 | -84 |
| CC(=O)C#Cn1cncc1CC(C)C + nitric acid, O[N+](=O)[O-] = CC(=O)C#Cn1cnc([N+](=O)[O-])c1CC(C)C + water, O | -114 | -106 |